## Tautomers, calculated (isolated molecules, 298.15 K, ±0.014 to 0.03 eV)

tautomer A	tautomer B	ΔH (A to B) (eV)	ΔG (A to B) (eV)	B at equilibrium (%)
CC(C)c1c[nH]nn1	CC(C)c1cn[nH]n1	-0.145	-0.143	>99
CC(C)c1cnn[nH]1	CC(C)c1cn[nH]n1	-0.170	-0.165	>99
CC1C=CCCC1=C(O)O	CC1C=CCCC1C(=O)O	-1.140	-1.103	>99
CC(=O)N=CCCCc1ccccc1	CC(=O)NC=CCCc1ccccc1	-0.433	-0.420	>99
C=C(O)NC=CCCc1ccccc1	CC(=O)NC=CCCc1ccccc1	-1.195	-1.159	>99
CC(O)=NC=CCCc1ccccc1	CC(=O)NC=CCCc1ccccc1	-0.599	-0.594	>99
C=C(O)N=CCCCc1ccccc1	CC(=O)NC=CCCc1ccccc1	-1.044	-1.062	>99
C=C(O)OCOP(=O)(O)OP(=O)(O)O	CC(=O)OCOP(=O)(O)OP(=O)(O)O	-1.172	-1.197	>99
C=CC=NC(O)=CC=O	C=CC=NC(=O)CC=O	0.076	0.010	40
N=C1CC=C(c2ccccc2)S1	Nc1ccc(-c2ccccc2)s1	-0.356	-0.360	>99
C=C(O)Nc1ncc(CN)[nH]1	CC(=O)Nc1nc(CN)c[nH]1	-1.215	-1.232	>99
C=C(O)Nc1nc(CN)c[nH]1	CC(=O)Nc1nc(CN)c[nH]1	-1.153	-1.159	>99
CC(O)=Nc1nc(CN)c[nH]1	CC(=O)Nc1nc(CN)c[nH]1	-0.184	-0.220	>99
CC(O)=Nc1ncc(CN)[nH]1	CC(=O)Nc1nc(CN)c[nH]1	-0.162	-0.205	>99
Sc1ncc(Br)[nH]1	Sc1nc(Br)c[nH]1	-0.058	-0.059	91
S=c1[nH]cc(Br)[nH]1	Sc1nc(Br)c[nH]1	0.162	0.119	<1
C=C(O)OCN=C(O)c1cccc(C(=O)OC)c1	COC(=O)c1cccc(C(=O)NCOC(C)=O)c1	-1.717	-1.757	>99
COC(=O)c1cccc(C(O)=NCOC(C)=O)c1	COC(=O)c1cccc(C(=O)NCOC(C)=O)c1	-0.532	-0.565	>99
C=C(O)OCNC(=O)c1cccc(C(=O)OC)c1	COC(=O)c1cccc(C(=O)NCOC(C)=O)c1	-1.199	-1.246	>99
COC(O)=CC(C)P(C)(C)=O	COC(=O)CC(C)P(C)(C)=O	-0.795	-0.852	>99
CC(=O)OC1=C(O)OC(c2ccccc2)C1	CC(=O)OC1CC(c2ccccc2)OC1=O	-1.067	-1.041	>99
C=C(O)OC1=C(O)OC(c2ccccc2)C1	CC(=O)OC1CC(c2ccccc2)OC1=O	-2.318	-2.303	>99
C=C(O)OC1CC(c2ccccc2)OC1=O	CC(=O)OC1CC(c2ccccc2)OC1=O	-1.056	-1.084	>99
C=C(O)OC1CC1C=CN=C(C)O	CC(=O)NC=CC1CC1OC(C)=O	-1.806	-1.822	>99
C=C(O)NC=CC1CC1OC(C)=O	CC(=O)NC=CC1CC1OC(C)=O	-1.293	-1.275	>99
C=C(O)OC1CC1C=CNC(C)=O	CC(=O)NC=CC1CC1OC(C)=O	-1.313	-1.310	>99
C=C(O)N=CCC1CC1OC(C)=O	CC(=O)NC=CC1CC1OC(C)=O	-1.200	-1.208	>99